Computed torsional energies of C#CCCC (gas phase, the rest relaxed at each angle, atoms numbered as in the SMILES, hydrogens last, ±0.1 kcal/mol):

C2-C3-C4-C5 angle (degrees): energy (kcal/mol)
0: 4.4
60: 0.0
120: 3.4
180: 0.1
240: 3.4
300: 0.0